## Reaction energies (calculated, isolated molecules, 298.15 K, ±2 to 5 kJ/mol)

reaction: type; reaction enthalpy (kJ/mol); ΔG (kJ/mol); log10 K
- NCC(O)(O)c1ccc(Cl)cc1 + methane, C → Cc1ccc(Cl)cc1 + NCC(O)O: exchange of groups with methane; 31; 17; -3.0
- NCC(O)(O)c1ccc(Cl)cc1 + chlorine, ClCl → NC(Cl)C(O)(O)c1ccc(Cl)cc1 + hydrogen chloride, Cl: chlorination of a saturated carbon; -132; -129; 22.6
- NCC(O)(O)c1ccc(Cl)cc1 + nitric acid, O[N+](=O)[O-] → NCC(O)(O)c1ccc(Cl)c([N+](=O)[O-])c1 + water, O: nitration of the aromatic ring with nitric acid; -98; -92; 16.1
- NCC(O)(O)c1ccc(Cl)cc1 + chlorine, ClCl → NCC(O)(O)c1ccc(Cl)cc1Cl + hydrogen chloride, Cl: chlorination of the aromatic ring; -106; -102; 17.9
- NCCOC(=O)NCC=O + water, O → ethanolamine, NCCO + O=CCNC(=O)O: hydrolysis of the C(=O)-O bond; 9; 4; -0.8
- NCCOC(=O)NCC=O + hydrogen cyanide, C#N → N#CC(O)CNC(=O)OCCN: addition of hydrogen cyanide to the carbonyl group; -58; -8; 1.4
- NCCOC(=O)NCC=O + methane, C → formaldehyde, C=O + CCNC(=O)OCCN: exchange of groups with methane; 43; 39; -6.8
- NCCOC(=O)NCC=O + water, O → NCCOC(=O)NCC(O)O: hydration of the carbonyl group; -36; 14; -2.5
- COC(C)CCC#N + methane, C → ethane, CC + COCCCC#N: exchange of groups with methane; 25; 21; -3.8
- COC(C)CCC#N + chlorine, ClCl → COC(C)CC(Cl)C#N + hydrogen chloride, Cl: chlorination of a saturated carbon; -91; -88; 15.5
- COC(C)CCC#N + water, O → COC(C)CCC(N)=O: addition of water to the C≡N bond; -70; -25; 4.4
- COC(C)CCC#N + chlorine, ClCl → COC(C)C(Cl)CC#N + hydrogen chloride, Cl: chlorination of a saturated carbon; -119; -115; 20.2
- N#Cc1c(C=O)c(Cc2nc[nH]n2)c2nnsc2c1N + methane, C → formaldehyde, C=O + Cc1c(C#N)c(N)c2snnc2c1Cc1nc[nH]n1: exchange of groups with methane; 29; 22; -3.9
- N#Cc1c(C=O)c(Cc2nc[nH]n2)c2nnsc2c1N + hydrogen peroxide, OO → N#Cc1c(C(=O)O)c(Cc2nc[nH]n2)c2nnsc2c1N + water, O: oxidation of the C(=O)-H group with hydrogen peroxide; -360; -353; 61.9
- N#Cc1c(C=O)c(Cc2nc[nH]n2)c2nnsc2c1N + methane, C → hydrogen cyanide, C#N + Cc1c(C=O)c(Cc2nc[nH]n2)c2nnsc2c1N: exchange of groups with methane; 40; 37; -6.5
- N#Cc1c(C=O)c(Cc2nc[nH]n2)c2nnsc2c1N + chlorine, ClCl → N#Cc1c(C=O)c(Cc2n[nH]c(Cl)n2)c2nnsc2c1N + hydrogen chloride, Cl: chlorination of the aromatic ring; -112; -109; 19.0
- CP(C)NN(B(O)O)c1ccncc1 + chlorine, ClCl → CP(C)NN(B(O)O)c1ccncc1Cl + hydrogen chloride, Cl: chlorination of the aromatic ring; -107; -104; 18.2
- CP(C)NN(B(O)O)c1ccncc1 + nitric acid, O[N+](=O)[O-] → CP(C)NN(B(O)O)c1ccnc([N+](=O)[O-])c1 + water, O: nitration of the aromatic ring with nitric acid; -124; -116; 20.3
- CP(C)NN(B(O)O)c1ccncc1 + chlorine, ClCl → CP(C)NN(B(O)O)c1ccnc(Cl)c1 + hydrogen chloride, Cl: chlorination of the aromatic ring; -128; -124; 21.8
- CP(C)NN(B(O)O)c1ccncc1 + chlorine, ClCl → CP(CCl)NN(B(O)O)c1ccncc1 + hydrogen chloride, Cl: chlorination of a saturated carbon; -101; -98; 17.2
- carboxycyclobutane, O=C(O)C1CCC1 + hydrogen, [H][H] → CCCCC(=O)O: opening of the four-membered ring with hydrogen; -145; -116; 20.2
- carboxycyclobutane, O=C(O)C1CCC1 + methanol, CO → methoxycarbonylcyclobutane, COC(=O)C1CCC1 + water, O: esterification with methanol; -21; -15; 2.6
- carboxycyclobutane, O=C(O)C1CCC1 + chlorine, ClCl → O=C(O)C1(Cl)CCC1 + hydrogen chloride, Cl: chlorination of a saturated carbon; -119; -116; 20.3
- carboxycyclobutane, O=C(O)C1CCC1 + chlorine, ClCl → O=C(O)C1CCC1Cl + hydrogen chloride, Cl: chlorination of a saturated carbon; -132; -130; 22.7